Molecules relaxed and distorted: calculated positions (Å); atoms in the order of the SMILES, hydrogens last

**O=C(OO)[C@H]1CCC[C@@H](c2ccccc2)C1**

Relaxed:
atom	x (Å)	y (Å)	z (Å)
O1	-2.383	0.317	2.941
C2	-2.496	-0.521	2.077
O3	-3.134	-1.686	2.294
O4	-3.620	-1.750	3.646
C5	-1.975	-0.435	0.674
C6	-2.574	0.788	-0.025
C7	-2.005	0.931	-1.431
C8	-0.483	1.009	-1.408
C9	0.126	-0.210	-0.708
C10	1.632	-0.164	-0.690
C11	2.313	0.863	-0.031
C12	3.702	0.902	-0.016
C13	4.436	-0.090	-0.659
C14	3.772	-1.117	-1.316
C15	2.380	-1.150	-1.329
C16	-0.445	-0.351	0.705
H17	-3.311	-0.879	3.977
H18	-2.277	-1.343	0.146
H19	-2.334	1.674	0.567
H20	-3.661	0.702	-0.057
H21	-2.420	1.820	-1.907
H22	-2.315	0.074	-2.036
H23	-0.087	1.082	-2.421
H24	-0.174	1.914	-0.878
H25	-0.169	-1.099	-1.277
H26	1.756	1.641	0.475
H27	4.211	1.705	0.499
H28	5.517	-0.060	-0.646
H29	4.333	-1.892	-1.818
H30	1.867	-1.953	-1.843
H31	-0.028	-1.237	1.187
H32	-0.158	0.513	1.309

681 meV higher:
atom	x (Å)	y (Å)	z (Å)
O1	-2.383	0.317	2.941
C2	-2.496	-0.521	2.077
O3	-3.134	-1.686	2.294
O4	-3.682	-1.924	3.579
C5	-1.975	-0.435	0.674
C6	-2.574	0.788	-0.025
C7	-2.005	0.931	-1.431
C8	-0.483	1.009	-1.408
C9	0.126	-0.210	-0.708
C10	1.632	-0.164	-0.690
C11	2.313	0.863	-0.031
C12	3.702	0.902	-0.016
C13	4.436	-0.090	-0.659
C14	3.772	-1.117	-1.316
C15	2.380	-1.150	-1.329
C16	-0.445	-0.351	0.705
H17	-3.311	-0.879	3.977
H18	-2.277	-1.343	0.146
H19	-2.334	1.674	0.567
H20	-3.661	0.702	-0.057
H21	-2.420	1.820	-1.907
H22	-2.315	0.074	-2.036
H23	-0.087	1.082	-2.421
H24	-0.174	1.914	-0.878
H25	-0.169	-1.099	-1.277
H26	1.756	1.641	0.475
H27	4.211	1.705	0.499
H28	5.517	-0.060	-0.646
H29	4.333	-1.892	-1.818
H30	1.867	-1.953	-1.843
H31	-0.028	-1.237	1.187
H32	-0.158	0.513	1.309

**CC(=O)OCCCCC#N**

Relaxed:
atom	x (Å)	y (Å)	z (Å)
C1	-0.259	-2.089	1.999
C2	-0.139	-1.892	0.521
O3	0.555	-2.538	-0.218
O4	-0.906	-0.857	0.101
C5	-0.785	-0.538	-1.297
C6	0.416	0.349	-1.566
C7	0.248	1.798	-1.124
C8	-0.038	1.990	0.371
C9	0.976	1.358	1.214
N10	1.775	0.832	1.864
H11	0.078	-3.088	2.256
H12	-1.281	-1.927	2.330
H13	0.383	-1.358	2.490
H14	-1.716	-0.035	-1.549
H15	-0.708	-1.465	-1.859
H16	0.605	0.339	-2.642
H17	1.292	-0.098	-1.094
H18	-0.576	2.256	-1.673
H19	1.150	2.354	-1.381
H20	-0.999	1.556	0.641
H21	-0.070	3.052	0.612

368 meV higher:
atom	x (Å)	y (Å)	z (Å)
C1	-0.251	-2.092	1.985
C2	-0.142	-1.880	0.525
O3	0.571	-2.543	-0.176
O4	-0.887	-0.885	0.081
C5	-0.756	-0.526	-1.286
C6	0.425	0.392	-1.576
C7	0.246	1.813	-1.140
C8	-0.064	2.001	0.374
C9	0.956	1.333	1.180
N10	1.778	0.811	1.858
H11	0.076	-3.088	2.286
H12	-1.316	-1.959	2.364
H13	0.358	-1.354	2.491
H14	-1.703	-0.066	-1.532
H15	-0.742	-1.457	-1.863
H16	0.634	0.344	-2.678
H17	1.304	-0.136	-1.039
H18	-0.586	2.205	-1.662
H19	1.165	2.352	-1.384
H20	-1.017	1.554	0.673
H21	-0.084	3.027	0.638